## Computed vibrations (isolated molecules, harmonic)

### C#CC(C)(C)[C@@H]1[C@H](NN)CCCC[C@]1(C)C#N, C14H23N3

Vibrational wavenumbers, cm⁻¹: 43, 76, 83, 120, 128, 147, 174, 181, 195, 201, 237, 246, 268, 274, 281, 306, 316, 329, 338, 351, 374, 379, 389, 399, 418, 500, 552, 559, 592, 618, 633, 636, 644, 649, 723, 753, 774, 810, 839, 863, 880, 917, 928, 954, 960, 974, 990, 1011, 1031, 1040, 1057, 1086, 1120, 1124, 1135, 1145, 1180, 1186, 1208, 1222, 1232, 1253, 1264, 1291, 1316, 1318, 1339, 1353, 1365, 1378, 1382, 1393, 1398, 1409, 1418, 1427, 1428, 1479, 1492, 1494, 1496, 1504, 1507, 1512, 1518, 1520, 1521, 1526, 1674, 2156, 2274, 3018, 3027, 3032, 3040, 3040, 3051, 3052, 3054, 3061, 3075, 3087, 3091, 3114, 3121, 3127, 3130, 3134, 3154, 3170, 3452, 3460, 3488, 3574
Zero-point energy: 9.654 eV
Entropy at 298.15 K (vibrations below 60 cm^-1 counted as 60): 552.2 J/(mol K)
Rotational constants (GHz): 0.634, 0.433, 0.362

### C#CC(C)(C)Cc1cccnn1, C10H12N2

Vibrational wavenumbers, cm⁻¹: 34, 85, 86, 154, 173, 235, 248, 269, 297, 326, 372, 378, 394, 490, 542, 564, 638, 642, 651, 656, 712, 770, 814, 857, 895, 932, 959, 963, 994, 1010, 1032, 1043, 1069, 1110, 1136, 1179, 1194, 1221, 1236, 1276, 1312, 1356, 1403, 1425, 1431, 1469, 1480, 1488, 1494, 1504, 1516, 1601, 1629, 2162, 3037, 3044, 3049, 3108, 3119, 3124, 3127, 3137, 3191, 3203, 3216, 3460
Zero-point energy: 5.376 eV
Entropy at 298.15 K (vibrations below 60 cm^-1 counted as 60): 440.4 J/(mol K)
Rotational constants (GHz): 1.783, 0.657, 0.559

### C#CC(C)(C)c1cc2ccccc2cc1SC, C16H16S

Vibrational wavenumbers, cm⁻¹: 47, 55, 70, 111, 126, 165, 179, 188, 215, 236, 246, 281, 290, 313, 351, 357, 365, 378, 397, 453, 478, 505, 533, 566, 585, 615, 629, 642, 651, 665, 718, 744, 756, 773, 803, 838, 852, 888, 907, 916, 957, 964, 970, 971, 990, 994, 1015, 1038, 1040, 1129, 1156, 1167, 1169, 1223, 1234, 1250, 1270, 1312, 1341, 1356, 1378, 1396, 1416, 1420, 1467, 1474, 1480, 1492, 1496, 1500, 1512, 1521, 1528, 1618, 1631, 1673, 2164, 3041, 3043, 3044, 3118, 3126, 3134, 3134, 3144, 3153, 3172, 3175, 3192, 3204, 3205, 3208, 3462
Zero-point energy: 7.325 eV
Entropy at 298.15 K (vibrations below 60 cm^-1 counted as 60): 528.4 J/(mol K)
Rotational constants (GHz): 0.691, 0.319, 0.239

### C#CC(C)(C)c1ccccc1CCOCC, C15H20O

Vibrational wavenumbers, cm⁻¹: 36, 44, 61, 75, 114, 123, 160, 168, 184, 204, 224, 242, 274, 303, 321, 328, 357, 380, 385, 415, 448, 470, 513, 539, 576, 599, 618, 634, 653, 689, 763, 772, 803, 808, 818, 867, 885, 902, 955, 963, 971, 999, 1027, 1037, 1041, 1078, 1083, 1109, 1112, 1145, 1164, 1174, 1183, 1212, 1221, 1228, 1236, 1272, 1306, 1311, 1321, 1337, 1347, 1394, 1399, 1417, 1420, 1432, 1481, 1492, 1494, 1496, 1501, 1503, 1512, 1515, 1518, 1526, 1529, 1622, 1650, 2162, 2986, 2998, 3040, 3042, 3045, 3049, 3064, 3090, 3119, 3119, 3127, 3129, 3133, 3145, 3158, 3165, 3186, 3202, 3223, 3458
Zero-point energy: 8.501 eV
Entropy at 298.15 K (vibrations below 60 cm^-1 counted as 60): 541.5 J/(mol K)
Rotational constants (GHz): 0.724, 0.370, 0.281

### C#C[C@@](C)([C@@H]1N[C@@H]2CCSC[C@@H]2S1)n1nc(N)nc1C#CC(=O)O, C15H17N5O2S2

Vibrational wavenumbers, cm⁻¹: 16, 31, 33, 43, 60, 67, 83, 94, 134, 150, 161, 168, 191, 201, 211, 223, 237, 254, 267, 294, 311, 322, 324, 336, 360, 384, 404, 417, 446, 452, 475, 510, 549, 572, 585, 595, 600, 604, 619, 633, 651, 663, 678, 702, 708, 739, 755, 763, 767, 786, 793, 822, 877, 882, 906, 938, 951, 969, 984, 1035, 1061, 1064, 1083, 1095, 1115, 1119, 1140, 1161, 1168, 1179, 1196, 1206, 1216, 1233, 1244, 1255, 1268, 1281, 1318, 1324, 1346, 1357, 1371, 1382, 1397, 1403, 1416, 1471, 1480, 1490, 1493, 1496, 1498, 1535, 1539, 1578, 1657, 1780, 2183, 2307, 3030, 3036, 3047, 3049, 3065, 3068, 3076, 3092, 3114, 3120, 3147, 3180, 3449, 3456, 3584, 3695, 3765
Zero-point energy: 8.596 eV
Entropy at 298.15 K (vibrations below 60 cm^-1 counted as 60): 666.8 J/(mol K)
Rotational constants (GHz): 0.315, 0.142, 0.140

### C#C[C@@](C)([C@@H]1N[C@@H]2CCSC[C@H]2S1)n1nc(N)nc1C#CC(=O)O, C15H17N5O2S2

Vibrational wavenumbers, cm⁻¹: 17, 22, 34, 44, 60, 75, 84, 93, 133, 157, 165, 168, 177, 192, 208, 236, 237, 257, 289, 302, 308, 321, 332, 340, 357, 384, 404, 410, 422, 452, 468, 480, 548, 566, 583, 588, 599, 602, 613, 634, 650, 663, 683, 701, 708, 742, 754, 763, 767, 783, 788, 842, 857, 892, 908, 936, 948, 971, 1008, 1043, 1063, 1078, 1085, 1115, 1119, 1127, 1142, 1168, 1171, 1181, 1194, 1199, 1223, 1236, 1246, 1255, 1275, 1288, 1318, 1326, 1335, 1360, 1382, 1385, 1400, 1408, 1416, 1471, 1471, 1476, 1488, 1490, 1498, 1528, 1538, 1578, 1657, 1779, 2183, 2307, 3002, 3033, 3041, 3043, 3052, 3065, 3070, 3086, 3111, 3115, 3147, 3179, 3445, 3448, 3582, 3693, 3765
Zero-point energy: 8.592 eV
Entropy at 298.15 K (vibrations below 60 cm^-1 counted as 60): 666.8 J/(mol K)
Rotational constants (GHz): 0.296, 0.140, 0.128